**Acidities, calculated (gas phase, 298.15 K, ±2 kJ/mol)**

C#CCCC(=O)NCc1ccc(C(F)(F)F)cc1:

ion formed                          atom  deprotonation enthalpy (kJ/mol)
C#CCCC(=O)[N-]Cc1ccc(C(F)(F)F)cc1   N     1448.3
[C-]#CCCC(=O)NCc1ccc(C(F)(F)F)cc1   C     1504.7
C#CC[CH-]C(=O)NCc1ccc(C(F)(F)F)cc1  C     1522.0

C#CCCNC(=O)CCC(C)=O:

ion formed                atom  deprotonation enthalpy (kJ/mol)
C#CCCNC(=O)C[CH-]C(C)=O   C     1456.5
C#CCCNC(=O)CCC([CH2-])=O  C     1465.3
C#CCC[N-]C(=O)CCC(C)=O    N     1473.9
C#CCCNC(=O)[CH-]CC(C)=O   C     1524.9
[C-]#CCCNC(=O)CCC(C)=O    C     1529.5

C#CCCNC(=O)CCc1ccccc1:

ion formed                 atom  deprotonation enthalpy (kJ/mol)
C#CCC[N-]C(=O)CCc1ccccc1   N     1478.8
[C-]#CCCNC(=O)CCc1ccccc1   C     1535.8
C#CCCNC(=O)[CH-]Cc1ccccc1  C     1543.6

C#CCNC(=O)CBr:

ion formed         atom  deprotonation enthalpy (kJ/mol)
C#CC[N-]C(=O)CBr   N     1456.3
C#CCNC(=O)[CH-]Br  C     1516.6
[C-]#CCNC(=O)CBr   C     1540.2

C#CCNC(=O)CC#N:

ion formed          atom  deprotonation enthalpy (kJ/mol)
C#CCNC(=O)[CH-]C#N  C     1427.5
C#CC[N-]C(=O)CC#N   N     1432.4
[C-]#CCNC(=O)CC#N   C     1526.4

C#CCNC(=O)CC(=O)O:

ion formed             atom  deprotonation enthalpy (kJ/mol)
C#CCNC(=O)CC(=O)[O-]   O     1376.8
C#CC[N-]C(=O)CC(=O)O   N     1392.1
C#CCNC(=O)[CH-]C(=O)O  C     1414.7
[C-]#CCNC(=O)CC(=O)O   C     1508.0

C#CCNC(=O)CC(C)=O:

ion formed              atom  deprotonation enthalpy (kJ/mol)
C#CCNC(=O)[CH-]C(C)=O   C     1415.1
C#CC[N-]C(=O)CC(C)=O    N     1454.3
C#CCNC(=O)CC([CH2-])=O  C     1464.8
[C-]#CCNC(=O)CC(C)=O    C     1532.2

C#CCNC(=O)CC(F)(F)F:

ion formed               atom  deprotonation enthalpy (kJ/mol)
C#CC[N-]C(=O)CC(F)(F)F   N     1442.8
C#CCNC(=O)[CH-]C(F)(F)F  C     1480.8
[C-]#CCNC(=O)CC(F)(F)F   C     1534.6